Computed reaction energies (gas phase, 298.15 K, machine-learned potential, ±0.5 kcal/mol):

reaction: type, heat of reaction (kcal/mol)
- OC1CC2CCCC1C2 + ClCl (chlorine) → OC1CC2CC1CCC2Cl + Cl (hydrogen chloride): chlorination of a saturated carbon, -32.8
- C#CC1CCC1CO + [H][H] (hydrogen) → C#CCC(CC)CO: opening of the four-membered ring with hydrogen, -32.5
- C#CC1CCC1F + [H][H] (hydrogen) → C#CCC(F)CC: opening of the four-membered ring with hydrogen, -34.1